# Calculated conformers (isolated molecules, atoms numbered as in the SMILES, hydrogens last, from a machine-learned potential, ±0.4 kJ/mol)

## O=S(=O)(N[C@@H]1CC[C@H]2CCC[C@H]2CNC1)c1ncc[nH]1

| conformer | shape | ΔE (kJ/mol) |
| --- | --- | --- |
| 1 | O1-S2-N4-C5 179°; S2-N4-C5-C6 -134°; O1-S2-C16-N17 173° | 0.00 |
| 2 | O1-S2-N4-C5 -41°; S2-N4-C5-C6 -75°; O1-S2-C16-N17 168° | 1.85 |
| 3 | O1-S2-N4-C5 -171°; S2-N4-C5-C6 -112°; O1-S2-C16-N17 71° | 3.46 |

## O=S(=O)(N[C@@H]1CC[C@@H]2CCCC[C@H]21)c1nccnn1

| conformer | shape | ΔE (kJ/mol) |
| --- | --- | --- |
| 1 | O1-S2-N4-C5 -43°; S2-N4-C5-C6 -131°; O1-S2-C14-N15 -58°; C7 on C8 equatorial; C5 on C13 equatorial | 0.00 |
| 2 | O1-S2-N4-C5 -35°; S2-N4-C5-C6 72°; O1-S2-C14-N15 -23°; C7 on C8 equatorial; C5 on C13 equatorial | 3.34 |
| 3 | O1-S2-N4-C5 18°; S2-N4-C5-C6 -91°; O1-S2-C14-N15 108°; C7 on C8 equatorial; C5 on C13 equatorial | 4.54 |
| 4 | O1-S2-N4-C5 -178°; S2-N4-C5-C6 -83°; O1-S2-C14-N15 73°; C7 on C8 equatorial; C5 on C13 equatorial | 4.83 |
| 5 | O1-S2-N4-C5 152°; S2-N4-C5-C6 -90°; O1-S2-C14-N15 168°; C7 on C8 equatorial; C5 on C13 equatorial | 7.31 |

## O=S(=O)(N[C@@H]1CC[C@H]2CCCC[C@H]21)c1nccnn1

| conformer | shape | ΔE (kJ/mol) |
| --- | --- | --- |
| 1 | O1-S2-N4-C5 180°; S2-N4-C5-C6 -83°; O1-S2-C14-N15 -83°; C7 on C8 equatorial; C5 on C13 axial | 0.00 |
| 2 | O1-S2-N4-C5 -44°; S2-N4-C5-C6 -152°; O1-S2-C14-N15 -49°; C7 on C8 axial; C5 on C13 equatorial | 2.87 |
| 3 | O1-S2-N4-C5 168°; S2-N4-C5-C6 -174°; O1-S2-C14-N15 67°; C7 on C8 axial; C5 on C13 equatorial | 7.86 |
| 4 | O1-S2-N4-C5 40°; S2-N4-C5-C6 -156°; O1-S2-C14-N15 -175°; C7 on C8 axial; C5 on C13 equatorial | 10.67 |
| 5 | O1-S2-N4-C5 -13°; S2-N4-C5-C6 -162°; O1-S2-C14-N15 62°; C7 on C8 axial; C5 on C13 equatorial | 13.58 |